**Calculated conformers of CC(=O)[C@@H]1CCCCC[C@@H]1NC[C@@]1(/C=N\O)CC[C@@H]2CCC[C@@H]2C1 (gas phase, atoms numbered as in the SMILES, hydrogens last, machine-learned potential, ±0.4 kJ/mol)**

| conformer | shape | relative energy (kJ/mol) |
| --- | --- | --- |
| 1 | C1-C2-C4-C5 -84°; C9-C10-N11-C12 178°; C10-N11-C12-C13 -168°; N11-C12-C13-C14 61°; C12-C13-C14-N15 68°; hydrogen bond N11-H···O3 2.28 Å | 0.00 |
| 2 | C1-C2-C4-C5 -62°; C9-C10-N11-C12 174°; C10-N11-C12-C13 -159°; N11-C12-C13-C14 -172°; C12-C13-C14-N15 -63°; C12 on C13 equatorial; C14 on C13 axial; C20 on C19 equatorial; C22 on C23 axial | 2.66 |
| 3 | C1-C2-C4-C5 -45°; C9-C10-N11-C12 163°; C10-N11-C12-C13 179°; N11-C12-C13-C14 -59°; C12-C13-C14-N15 -65°; C12 on C13 equatorial; C14 on C13 axial; C20 on C19 equatorial; C22 on C23 axial | 7.04 |
| 4 | C1-C2-C4-C5 -59°; C9-C10-N11-C12 179°; C10-N11-C12-C13 -174°; N11-C12-C13-C14 -65°; C12-C13-C14-N15 173°; hydrogen bond N11-H···O3 2.23 Å | 8.86 |
| 5 | C1-C2-C4-C5 -39°; C9-C10-N11-C12 62°; C10-N11-C12-C13 157°; N11-C12-C13-C14 -52°; C12-C13-C14-N15 -61° | 13.21 |